Reaction energies, calculated (isolated molecules, 298.15 K, from a machine-learned potential, ±4 kJ/mol):

reaction	reaction enthalpy (kJ/mol)	ΔG (kJ/mol)
CN(C)c1cccc(S(=O)(=O)NCN)c1 + O[N+](=O)[O-] = CN(C)c1ccc([N+](=O)[O-])c(S(=O)(=O)NCN)c1 + O	-103	-98
CN(C)c1cccc(S(=O)(=O)NCS(C)(=O)=O)c1 + ClCl = CN(C)c1cccc(S(=O)(=O)NCS(C)(=O)=O)c1Cl + Cl	-98	-91
CN(C)c1cccc(S(=O)(=O)NCS)c1 + O[N+](=O)[O-] = CN(C)c1ccc([N+](=O)[O-])c(S(=O)(=O)NCS)c1 + O	-111	-104
CN(C)c1cccc(S(=O)(=O)NC[N+](=O)[O-])c1 + ClCl = CN(C)c1cc(S(=O)(=O)NC[N+](=O)[O-])ccc1Cl + Cl	-110	-105
CNS(=O)(=O)c1cccc(-c2ccccc2)c1 + O[N+](=O)[O-] = CNS(=O)(=O)c1cccc(-c2ccccc2)c1[N+](=O)[O-] + O	-96	-88
CNS(=O)(=O)c1cccc(Br)c1 + ClCl = O=S(=O)(NCCl)c1cccc(Br)c1 + Cl	-124	-120